Geometry (calculated, isolated molecules, Å, at the energy minimum):

21
C7H7BN2O4
H 2.387 -1.214 -0.828
C 1.787 -1.555 1.896
H -2.672 2.260 -2.568
C 0.554 -0.410 0.306
C 0.870 -1.272 2.896
H 0.139 0.807 -3.423
O -3.700 2.425 -0.828
H 1.034 -1.631 3.901
N 1.304 -0.250 -2.048
C -2.789 2.058 -1.501
C -0.417 -0.084 1.260
O -1.772 1.322 -0.968
O 2.409 -0.979 -1.796
H -1.277 0.499 0.977
B -0.710 0.883 -1.740
O -0.666 1.195 -3.050
N 1.638 -1.139 0.639
H -0.991 -0.279 3.313
C 0.445 0.022 -1.102
C -0.251 -0.522 2.564
H 2.677 -2.135 2.100

Structure: O=COB(O)/C(=N/O)c1ccccn1

21
C7H7BN2O4
H -3.957 0.010 0.101
H 1.357 -0.661 -3.441
N -0.433 -0.729 1.493
C -1.519 -0.882 2.255
H 3.652 1.961 -2.033
O 3.043 0.840 -0.481
C -0.598 -0.325 0.225
N 0.470 -0.494 -1.823
C -2.972 -0.204 0.489
B 2.016 0.147 0.144
H 1.414 -0.666 1.740
O 1.649 -0.418 -2.559
H -3.649 -0.773 2.460
C -2.805 -0.637 1.800
C 0.643 -0.205 -0.583
C -1.854 -0.042 -0.313
H -1.343 -1.211 3.270
O 1.783 2.450 -1.424
O 2.238 -0.268 1.393
H -1.928 0.299 -1.333
C 2.792 1.808 -1.378

Structure: O=COB(O)/C(=N\O)c1ccccn1

13
C5H5BrN2
C -0.254 0.819 0.757
H -0.009 1.535 1.527
C 0.706 -0.046 0.233
H 2.302 0.785 1.180
N 1.998 -0.052 0.714
N -1.957 -0.103 -0.677
C 0.297 -0.945 -0.759
C -1.544 0.729 0.256
Br -2.848 1.911 0.965
H 2.694 -0.446 0.106
H 0.997 -1.643 -1.196
H -1.359 -1.614 -1.936
C -1.022 -0.930 -1.169

Structure: Nc1ccnc(Br)c1

33
C14H16N2O
H -2.847 -2.318 0.039
C 0.205 -1.816 -1.369
H 3.134 -0.026 -0.922
H 1.610 1.897 -0.699
C -2.106 -2.176 -0.735
C -1.524 -1.974 -3.059
H -2.624 3.283 3.334
N -2.119 1.914 1.882
C -1.799 2.766 2.862
H -1.812 -1.965 -4.101
C 2.094 -0.140 -1.231
H -3.526 -2.289 -2.342
H 0.211 0.829 -0.873
C -0.768 -2.006 -0.390
H 0.554 -1.665 -3.483
H -1.415 0.561 0.508
H 2.766 0.112 1.839
C 1.236 0.884 -0.512
C 1.645 -1.585 -0.994
H 1.781 -1.839 0.058
C -2.488 -2.158 -2.071
C 0.542 2.305 2.642
C -0.494 2.986 3.272
C 0.224 1.424 1.617
H 2.053 0.086 -2.298
C -1.128 1.262 1.283
H -0.474 -2.010 0.652
H 1.570 2.450 2.934
H 2.288 -2.250 -1.573
C -0.190 -1.804 -2.708
N 1.191 0.639 0.932
H -0.285 3.683 4.071
O 2.495 0.940 1.434

Structure: ON(CCCc1ccccc1)c1cccnc1